Calculated conformers (gas phase, atoms numbered as in the SMILES, hydrogens last, from a machine-learned potential, ±0.4 kJ/mol)

CO[C@@H]1C[C@]1(C(N)=O)C(C)(C)C

conformer  shape                                                                       ΔE (kJ/mol)
1          C1-O2-C3-C4 -79°; C4-C5-C6-N7 139°; C5-C6-N7-H19 -174°; C4-C5-C9-C10 -136°  0.00
2          C1-O2-C3-C4 -82°; C4-C5-C6-N7 -41°; C5-C6-N7-H19 -171°; C4-C5-C9-C10 -137°  0.74

C[Si](C)(COC(F)(F)F)[C@@H](O)C[C@@H]1CC[C@@](Cl)(S(N)(=O)=O)S1

conformer  shape                                                                                                 ΔE (kJ/mol)
1          C1-Si2-C4-O5 59°; Si2-C4-O5-C6 178°; C4-O5-C6-F7 -60°; C1-Si2-C10-O11 174°; Si2-C10-O11-H32 -165°     0.00
2          C1-Si2-C4-O5 -53°; Si2-C4-O5-C6 -175°; C4-O5-C6-F7 -58°; C1-Si2-C10-O11 -51°; Si2-C10-O11-H32 -167°   4.08
3          C1-Si2-C4-O5 -171°; Si2-C4-O5-C6 172°; C4-O5-C6-F7 178°; C1-Si2-C10-O11 -53°; Si2-C10-O11-H32 67°     5.76
4          C1-Si2-C4-O5 -64°; Si2-C4-O5-C6 -171°; C4-O5-C6-F7 -178°; C1-Si2-C10-O11 -82°; Si2-C10-O11-H32 -174°  6.22
5          C1-Si2-C4-O5 59°; Si2-C4-O5-C6 177°; C4-O5-C6-F7 -61°; C1-Si2-C10-O11 174°; Si2-C10-O11-H32 -76°      6.53

C[Si](C)(COC(F)(F)F)[C@@H](O)C[C@H]1CC[C@@](Cl)(S(N)(=O)=O)S1

conformer  shape                                                                                                                                   ΔE (kJ/mol)
1          C1-Si2-C4-O5 -163°; Si2-C4-O5-C6 167°; C4-O5-C6-F7 58°; C1-Si2-C10-O11 -59°; Si2-C10-O11-H32 -164°                                      0.00
2          C1-Si2-C4-O5 -78°; Si2-C4-O5-C6 179°; C4-O5-C6-F7 -59°; C1-Si2-C10-O11 160°; Si2-C10-O11-H32 -68°                                       2.92
3          C1-Si2-C4-O5 -175°; Si2-C4-O5-C6 -176°; C4-O5-C6-F7 -60°; C1-Si2-C10-O11 -54°; Si2-C10-O11-H32 -160°                                    4.10
4          C1-Si2-C4-O5 -15°; Si2-C4-O5-C6 114°; C4-O5-C6-F7 -176°; C1-Si2-C10-O11 -167°; Si2-C10-O11-H32 -155°; hydrogen bond O11-H···O21 1.94 Å  4.31
5          C1-Si2-C4-O5 -57°; Si2-C4-O5-C6 179°; C4-O5-C6-F7 60°; C1-Si2-C10-O11 -74°; Si2-C10-O11-H32 68°                                         5.30

C=CCNC(=O)OCCc1ccccc1

conformer  shape                                                                                     ΔE (kJ/mol)
1          C1-C2-C3-N4 -4°; C2-C3-N4-C5 92°; C3-N4-C5-O6 12°; N4-C5-O7-C8 179°; C5-O7-C8-C9 -82°     0.00
2          C1-C2-C3-N4 5°; C2-C3-N4-C5 -96°; C3-N4-C5-O6 -12°; N4-C5-O7-C8 175°; C5-O7-C8-C9 -82°    0.23
3          C1-C2-C3-N4 121°; C2-C3-N4-C5 85°; C3-N4-C5-O6 12°; N4-C5-O7-C8 177°; C5-O7-C8-C9 -75°    0.70
4          C1-C2-C3-N4 121°; C2-C3-N4-C5 142°; C3-N4-C5-O6 -8°; N4-C5-O7-C8 177°; C5-O7-C8-C9 -81°   0.79
5          C1-C2-C3-N4 121°; C2-C3-N4-C5 112°; C3-N4-C5-O6 6°; N4-C5-O7-C8 -178°; C5-O7-C8-C9 -180°  3.78